Reaction enthalpies from bond strengths, computed (gas phase, 298.15 K, bond dissociation enthalpies in kcal/mol, from a machine-learned potential, ±0.5 kcal/mol):

C1=CC(C2CC2)OOC1 + chlorine (ClCl) -> hydrogen chloride (Cl) + ClC1CC1C1C=CCOO1; broken H-C in C1=CC(C2CC2)OOC1 109.2, Cl-Cl in chlorine (ClCl) 57.8; formed H-Cl in hydrogen chloride (Cl) 103.0, C-Cl in ClC1CC1C1C=CCOO1 91.6; ΔH 167.0 - 194.6 = -27.6 kcal/mol